## Reaction enthalpies from bond strengths, calculated (gas phase, 298.15 K, bond dissociation enthalpies in kcal/mol, ±0.5 kcal/mol)

C=CCSCC=C + hydrogen, [H][H] -> C=CCS + propene, C=CC; broken S-C in C=CCSCC=C 60.4, H-H in hydrogen, [H][H] 104.1; formed S-H in C=CCS 87.7, C-H in propene, C=CC 87.4; ΔH 164.5 - 175.1 = -10.6 kcal/mol

C=CCSCC=O + methane, C -> C=CCSCC(C)=O + hydrogen, [H][H]; broken C-H in C=CCSCC=O 90.4, C-H in methane, C 104.7; formed C-C in C=CCSCC(C)=O 85.8, H-H in hydrogen, [H][H] 104.1; ΔH 195.1 - 189.9 = 5.2 kcal/mol

C=CCSCCC + water, O -> C=CCSCCO + methane, C; broken C-C in C=CCSCCC 88.5, O-H in water, O 118.6; formed C-O in C=CCSCCO 93.3, C-H in methane, C 104.7; ΔH 207.1 - 198.0 = 9.1 kcal/mol

C=CCSCCO + chlorine, ClCl -> C=CCSC(Cl)CO + hydrogen chloride, Cl; broken C-H in C=CCSCCO 93.4, Cl-Cl in chlorine, ClCl 57.8; formed C-Cl in C=CCSC(Cl)CO 79.2, H-Cl in hydrogen chloride, Cl 103.0; ΔH 151.2 - 182.2 = -31.0 kcal/mol